**Calculated enthalpies of homolysis (gas phase, 298.15 K, machine-learned potential, ±0.5 kcal/mol)**

**CC(C)(C)c1ccccc1SCC=O**

bond: radicals formed; enthalpy of homolysis (kcal/mol)
- C-C: [CH3] (methyl radical) + C[C](C)c1ccccc1SCC=O; 75.8
- C-C: C[C](C)C (tert-butyl radical) + O=CCSc1[c]cccc1; 93.3
- C-S: CC(C)(C)c1[c]cccc1 + O=CC[S]; 81.4
- C-S: CC(C)(C)c1ccccc1[S] + [CH2]C=O; 58.8
- C-C: [CH2]Sc1ccccc1C(C)(C)C + [CH]=O (formyl radical); 74.9
- C-H: [CH2]C(C)(C)c1ccccc1SCC=O + [H] (hydrogen atom); 100.1
- C-H: CC(C)(C)c1[c]cccc1SCC=O + [H] (hydrogen atom); 109.8
- C-H: CC(C)(C)c1c[c]ccc1SCC=O + [H] (hydrogen atom); 112.6
- C-H: CC(C)(C)c1cc[c]cc1SCC=O + [H] (hydrogen atom); 113.1
- C-H: CC(C)(C)c1ccc[c]c1SCC=O + [H] (hydrogen atom); 110.2
- C-H: CC(C)(C)c1ccccc1S[CH]C=O + [H] (hydrogen atom); 82.1
- C-H: CC(C)(C)c1ccccc1SC[C]=O + [H] (hydrogen atom); 89.4

**Nc1cnc(O)cn1**

- C-N: [NH2] (amino radical) + Oc1cn[c]cn1; 104.4
- C-O: Nc1cn[c]cn1 + [OH] (hydroxyl radical); 113.2
- N-H: [NH]c1cnc(O)cn1 + [H] (hydrogen atom); 91.2
- C-H: Nc1[c]nc(O)cn1 + [H] (hydrogen atom); 107.5
- O-H: Nc1cnc([O])cn1 + [H] (hydrogen atom); 86.7
- C-H: Nc1cnc(O)[c]n1 + [H] (hydrogen atom); 108.4